## Conformers (computed, gas phase, atoms numbered as in the SMILES, hydrogens last, from a machine-learned potential, ±0.4 kJ/mol)

### C=CO[C@@H](/C=C/c1ccccc1)C(=C)C

| conformer | shape | energy above the lowest (kJ/mol) |
| --- | --- | --- |
| 1 | C1-C2-O3-C4 1°; C2-O3-C4-C5 166°; O3-C4-C5-C6 4°; C5-C6-C7-C8 160°; O3-C4-C13-C14 144° | 0.0 |
| 2 | C1-C2-O3-C4 2°; C2-O3-C4-C5 163°; O3-C4-C5-C6 143°; C5-C6-C7-C8 -10°; O3-C4-C13-C14 142° | 1.6 |
| 3 | C1-C2-O3-C4 -8°; C2-O3-C4-C5 81°; O3-C4-C5-C6 9°; C5-C6-C7-C8 -7°; O3-C4-C13-C14 129° | 1.8 |
| 4 | C1-C2-O3-C4 -1°; C2-O3-C4-C5 78°; O3-C4-C5-C6 -133°; C5-C6-C7-C8 169°; O3-C4-C13-C14 -135° | 4.2 |

### C=CO[C@@H](/C=C\c1ccccc1)C(C)(C)C

| conformer | shape | energy above the lowest (kJ/mol) |
| --- | --- | --- |
| 1 | C1-C2-O3-C4 1°; C2-O3-C4-C5 81°; O3-C4-C5-C6 -120°; C5-C6-C7-C8 -43°; O3-C4-C13-C14 59° | 0.0 |
| 2 | C1-C2-O3-C4 -171°; C2-O3-C4-C5 73°; O3-C4-C5-C6 -138°; C5-C6-C7-C8 60°; O3-C4-C13-C14 177° | 7.4 |
| 3 | C1-C2-O3-C4 -3°; C2-O3-C4-C5 76°; O3-C4-C5-C6 7°; C5-C6-C7-C8 48°; O3-C4-C13-C14 61° | 11.0 |